## Calculated bonds broken and formed (gas phase, 298.15 K, bond dissociation enthalpies in kJ/mol, ±2 kJ/mol)

CCc1cnn(CO)c1 + Br → CCBr + OCn1cccn1
Broken: C-C in CCc1cnn(CO)c1 456.6, Br-H in Br 364.7
Formed: C-Br in CCBr 296.5, C-H in OCn1cccn1 504.4
ΔH = 821.3 - 800.9 = 20.4 kJ/mol

CCc1cnns1 + N → Nc1cnns1 + CC
Broken: C-C in CCc1cnns1 455.6, N-H in N 448.6
Formed: C-N in Nc1cnns1 448.1, C-H in CC 422.8
ΔH = 904.2 - 870.9 = 33.3 kJ/mol